Calculated reaction thermochemistry (gas phase, 298.15 K, machine-learned potential, ±0.04 eV)

reaction: type | reaction enthalpy (eV) | ΔG (eV)
CC(C)COC(=O)c1cccc(C(C)Cl)c1 + hydrogen chloride, Cl → CCc1cccc(C(=O)OCC(C)C)c1 + chlorine, ClCl: reverse of the chlorination of a saturated carbon | 1.299 | 1.254
CCc1cccc(C(=O)O)c1 + NC(=O)CO → CCc1cccc(C(=O)OCC(N)=O)c1 + water, O: reverse of the hydrolysis of the C(=O)-O bond | -0.066 | 0.051
CCc1cccc(C(=O)OCC(O)OC)c1 → CCc1cccc(C(=O)OCC=O)c1 + methanol, CO: reverse of the addition of methanol to the carbonyl group | 0.611 | 0.010